Bond strengths (calculated, isolated molecules, 298.15 K, ±1.8 kJ/mol)

O=Cc1cnns1:

{"bond": "C-H", "radicals_formed": "O=[C]c1cnns1 + hydrogen atom, [H]", "bond_dissociation_enthalpy_kj_per_mol": 380.8}
{"bond": "C-C", "radicals_formed": "formyl radical, [CH]=O + [c]1cnns1", "bond_dissociation_enthalpy_kj_per_mol": 423.2}
{"bond": "C-H", "radicals_formed": "O=Cc1[c]nns1 + hydrogen atom, [H]", "bond_dissociation_enthalpy_kj_per_mol": 488.4}

N#CCC=CCl:

{"bond": "C-H", "radicals_formed": "N#C[CH]C=CCl + hydrogen atom, [H]", "bond_dissociation_enthalpy_kj_per_mol": 337.3}
{"bond": "C-C", "radicals_formed": "[CH2]C#N + [CH]=CCl", "bond_dissociation_enthalpy_kj_per_mol": 393.0}
{"bond": "C-Cl", "radicals_formed": "[CH]=CCC#N + chlorine atom, [Cl]", "bond_dissociation_enthalpy_kj_per_mol": 398.1}
{"bond": "C-C", "radicals_formed": "[C]#N + [CH2]C=CCl", "bond_dissociation_enthalpy_kj_per_mol": 431.3}
{"bond": "C-H", "radicals_formed": "N#CCC=[C]Cl + hydrogen atom, [H]", "bond_dissociation_enthalpy_kj_per_mol": 459.2}
{"bond": "C-H", "radicals_formed": "N#CC[C]=CCl + hydrogen atom, [H]", "bond_dissociation_enthalpy_kj_per_mol": 465.7}

CSC1CC(S)C(=O)O1:

{"bond": "C-S", "radicals_formed": "CSC1C[CH]C(=O)O1 + sulfanyl radical, [SH]", "bond_dissociation_enthalpy_kj_per_mol": 284.6}
{"bond": "C-S", "radicals_formed": "C[S] + O=C1O[CH]CC1S", "bond_dissociation_enthalpy_kj_per_mol": 304.4}
{"bond": "C-S", "radicals_formed": "methyl radical, [CH3] + O=C1OC([S])CC1S", "bond_dissociation_enthalpy_kj_per_mol": 315.0}
{"bond": "C-H", "radicals_formed": "CSC1C[C](S)C(=O)O1 + hydrogen atom, [H]", "bond_dissociation_enthalpy_kj_per_mol": 349.7}
{"bond": "S-H", "radicals_formed": "CSC1CC([S])C(=O)O1 + hydrogen atom, [H]", "bond_dissociation_enthalpy_kj_per_mol": 364.6}
{"bond": "C-H", "radicals_formed": "CS[C]1CC(S)C(=O)O1 + hydrogen atom, [H]", "bond_dissociation_enthalpy_kj_per_mol": 392.3}
{"bond": "C-H", "radicals_formed": "[CH2]SC1CC(S)C(=O)O1 + hydrogen atom, [H]", "bond_dissociation_enthalpy_kj_per_mol": 400.0}
{"bond": "C-H", "radicals_formed": "CSC1[CH]C(S)C(=O)O1 + hydrogen atom, [H]", "bond_dissociation_enthalpy_kj_per_mol": 413.9}

O=[N+]([O-])c1cscc1F:

{"bond": "C-N", "radicals_formed": "O=[N+][O-] + Fc1[c]csc1", "bond_dissociation_enthalpy_kj_per_mol": 297.3}
{"bond": "C-H", "radicals_formed": "O=[N+]([O-])c1cs[c]c1F + hydrogen atom, [H]", "bond_dissociation_enthalpy_kj_per_mol": 504.6}
{"bond": "C-H", "radicals_formed": "O=[N+]([O-])c1[c]scc1F + hydrogen atom, [H]", "bond_dissociation_enthalpy_kj_per_mol": 505.1}
{"bond": "C-F", "radicals_formed": "O=[N+]([O-])c1[c]csc1 + fluorine atom, [F]", "bond_dissociation_enthalpy_kj_per_mol": 513.8}

CN(C)CC=N:

{"bond": "C-N", "radicals_formed": "C[N]C + [CH2]C=N", "bond_dissociation_enthalpy_kj_per_mol": 288.9}
{"bond": "C-N", "radicals_formed": "methyl radical, [CH3] + C[N]CC=N", "bond_dissociation_enthalpy_kj_per_mol": 328.7}
{"bond": "C-H", "radicals_formed": "CN(C)[CH]C=N + hydrogen atom, [H]", "bond_dissociation_enthalpy_kj_per_mol": 329.4}
{"bond": "C-C", "radicals_formed": "[CH2]N(C)C + [CH]=N", "bond_dissociation_enthalpy_kj_per_mol": 338.2}
{"bond": "N-H", "radicals_formed": "CN(C)CC=[N] + hydrogen atom, [H]", "bond_dissociation_enthalpy_kj_per_mol": 375.2}
{"bond": "C-H", "radicals_formed": "[CH2]N(C)CC=N + hydrogen atom, [H]", "bond_dissociation_enthalpy_kj_per_mol": 389.9}
{"bond": "C-H", "radicals_formed": "CN(C)C[C]=N + hydrogen atom, [H]", "bond_dissociation_enthalpy_kj_per_mol": 400.0}